# Bond dissociation enthalpies (calculated, isolated molecules, 298.15 K, machine-learned potential, ±0.6 kcal/mol)

## O=C(OC1CNC2CCCCC21)c1cccnn1

bond  radicals formed                                       bond dissociation enthalpy (kcal/mol)
C-O   O=[C]c1cccnn1 + [O]C1CNC2CCCCC12                      99.9
C-O   [O]C(=O)c1cccnn1 + [CH]1CNC2CCCCC12                   90.9
C-C   O=[C]OC1CNC2CCCCC21 + [c]1cccnn1                      101.5
C-H   O=C(O[C]1CNC2CCCCC12)c1cccnn1 + [H] (hydrogen atom)   98.4
C-H   O=C(OC1[CH]NC2CCCCC21)c1cccnn1 + [H] (hydrogen atom)  87.7
N-H   O=C(OC1C[N]C2CCCCC21)c1cccnn1 + [H] (hydrogen atom)   92.9
C-H   O=C(OC1CN[C]2CCCCC21)c1cccnn1 + [H] (hydrogen atom)   90.6
C-H   O=C(OC1CNC2[CH]CCCC21)c1cccnn1 + [H] (hydrogen atom)  99.8
C-H   O=C(OC1CNC2C[CH]CCC21)c1cccnn1 + [H] (hydrogen atom)  99.2
C-H   O=C(OC1CNC2CC[CH]CC21)c1cccnn1 + [H] (hydrogen atom)  99.1
C-H   O=C(OC1CNC2CCC[CH]C21)c1cccnn1 + [H] (hydrogen atom)  98.0
C-H   O=C(OC1CNC2CCCC[C]21)c1cccnn1 + [H] (hydrogen atom)   94.7
C-H   O=C(OC1CNC2CCCCC21)c1[c]ccnn1 + [H] (hydrogen atom)   113.7
C-H   O=C(OC1CNC2CCCCC21)c1c[c]cnn1 + [H] (hydrogen atom)   112.4
C-H   O=C(OC1CNC2CCCCC21)c1cc[c]nn1 + [H] (hydrogen atom)   108.6

## COc1cccnc1N

bond  radicals formed                        bond dissociation enthalpy (kcal/mol)
C-O   [CH3] (methyl radical) + Nc1ncccc1[O]  55.8
C-O   C[O] (methoxy radical) + Nc1[c]cccn1   101.9
C-N   COc1[c]nccc1 + [NH2] (amino radical)   103.9
C-H   [CH2]Oc1cccnc1N + [H] (hydrogen atom)  97.9
C-H   COc1[c]ccnc1N + [H] (hydrogen atom)    112.4
C-H   COc1c[c]cnc1N + [H] (hydrogen atom)    114.0
C-H   COc1cc[c]nc1N + [H] (hydrogen atom)    108.8
N-H   COc1cccnc1[NH] + [H] (hydrogen atom)   95.7

## CSCC#CCc1ccccc1

bond  radicals formed                            bond dissociation enthalpy (kcal/mol)
C-S   [CH3] (methyl radical) + [S]CC#CCc1ccccc1  74.6
C-S   C[S] + [CH2]C#CCc1ccccc1                   60.5
C-C   [CH2]SC + [C]#CCc1ccccc1                   115.9
C-C   [C]#CCSC + [CH2]c1ccccc1 (benzyl radical)  111.5
C-C   [CH2]C#CCSC + [c]1ccccc1 (phenyl radical)  90.2
C-H   [CH2]SCC#CCc1ccccc1 + [H] (hydrogen atom)  94.5
C-H   CS[CH]C#CCc1ccccc1 + [H] (hydrogen atom)   83.8
C-H   CSCC#C[CH]c1ccccc1 + [H] (hydrogen atom)   78.1
C-H   CSCC#CCc1[c]cccc1 + [H] (hydrogen atom)    111.4
C-H   CSCC#CCc1c[c]ccc1 + [H] (hydrogen atom)    111.5
C-H   CSCC#CCc1cc[c]cc1 + [H] (hydrogen atom)    112.5

## CSc1cccc(NCC(C)=O)c1

bond  radicals formed                                 bond dissociation enthalpy (kcal/mol)
C-S   [CH3] (methyl radical) + CC(=O)CNc1cccc([S])c1  66.8
C-S   C[S] + CC(=O)CNc1c[c]ccc1                       86.5
C-N   CSc1c[c]ccc1 + CC(=O)C[NH]                      101.6
C-N   CSc1cccc([NH])c1 + [CH2]C(C)=O                  68.6
C-C   [CH2]Nc1cccc(SC)c1 + C[C]=O (acetyl radical)    76.0
C-C   CSc1cccc(NC[C]=O)c1 + [CH3] (methyl radical)    87.3
C-H   [CH2]Sc1cccc(NCC(C)=O)c1 + [H] (hydrogen atom)  93.8
C-H   CSc1[c]ccc(NCC(C)=O)c1 + [H] (hydrogen atom)    113.3
C-H   CSc1c[c]cc(NCC(C)=O)c1 + [H] (hydrogen atom)    112.2
C-H   CSc1cc[c]c(NCC(C)=O)c1 + [H] (hydrogen atom)    113.6
N-H   CSc1cccc([N]CC(C)=O)c1 + [H] (hydrogen atom)    89.8
C-H   CSc1cccc(N[CH]C(C)=O)c1 + [H] (hydrogen atom)   76.0
C-H   [CH2]C(=O)CNc1cccc(SC)c1 + [H] (hydrogen atom)  97.1
C-H   CSc1[c]c(NCC(C)=O)ccc1 + [H] (hydrogen atom)    113.2